# Tautomers, calculated (gas phase, 298.15 K, ±1.5 kJ/mol)

tautomer A	tautomer B	ΔH (A to B) (kJ/mol)	ΔG (A to B) (kJ/mol)
Nc1ccnc(F)n1	N=c1cc[nH]c(F)n1	94.5	93.2
Nc1ccnc(F)n1	N=c1ccnc(F)[nH]1	63.5	63.9